Reaction thermochemistry, calculated (gas phase, 298.15 K, machine-learned potential, ±0.7 kcal/mol)

reaction: type | reaction enthalpy (kcal/mol)
- CN=C(C)C(C)(C)CC(N)=O + water (O) = CC(=O)C(C)(C)CC(N)=O + methylamine (CN): reverse of the imine formation with methylamine | 0.2
- CC(O)(C#N)C(C)(C)CC(N)=O = CC(=O)C(C)(C)CC(N)=O + hydrogen cyanide (C#N): reverse of the addition of hydrogen cyanide to the carbonyl group | 11.2
- CC(=O)C(C)C + CCC(N)=O = CC(=O)C(C)(C)CC(N)=O + methane (C): reverse of the exchange of groups with methane | -6.3
- CC(C)(C)CC(N)=O + acetaldehyde (CC=O) = CC(=O)C(C)(C)CC(N)=O + methane (C): reverse of the exchange of groups with methane | -10.5
- CC(=O)C(C)(C)CC(=O)O + ammonia (N) = CC(=O)C(C)(C)CC(N)=O + water (O): reverse of the hydrolysis of the C(=O)-N bond | -1.5
- CC(=NO)C(C)(C)CC(N)=O + water (O) = CC(=O)C(C)(C)CC(N)=O + hydroxylamine (NO): reverse of the oxime formation | 9.5
- CC(=O)C(C)(C)C(Cl)C(N)=O + hydrogen chloride (Cl) = CC(=O)C(C)(C)CC(N)=O + chlorine (ClCl): reverse of the chlorination of a saturated carbon | 27.7
- COC(C)(O)C(C)(C)CC(N)=O = CC(=O)C(C)(C)CC(N)=O + methanol (CO): reverse of the addition of methanol to the carbonyl group | 8.5
- NCCC(C=O)C=NO + water (O) = NCCC(C=O)C=O + hydroxylamine (NO): reverse of the oxime formation | 13.9
- COC(O)C(C=O)CCN = NCCC(C=O)C=O + methanol (CO): reverse of the addition of methanol to the carbonyl group | 17.1
- NC(Cl)CC(C=O)C=O + hydrogen chloride (Cl) = NCCC(C=O)C=O + chlorine (ClCl): reverse of the chlorination of a saturated carbon | 35.2
- CCC(C=O)C=O + methylamine (CN) = NCCC(C=O)C=O + methane (C): reverse of the exchange of groups with methane | -5.8
- NCCC(C=O)C(O)O = NCCC(C=O)C=O + water (O): reverse of the hydration of the carbonyl group | 10.7
- NCC(Cl)C(C=O)C=O + hydrogen chloride (Cl) = NCCC(C=O)C=O + chlorine (ClCl): reverse of the chlorination of a saturated carbon | 30.3
- CC(C=O)C=O + ethylamine (CCN) = NCCC(C=O)C=O + methane (C): reverse of the exchange of groups with methane | -3.7
- N#CC(O)C(C=O)CCN = NCCC(C=O)C=O + hydrogen cyanide (C#N): reverse of the addition of hydrogen cyanide to the carbonyl group | 17.4
- CC(=O)C(Cl)CC(=C=O)C1CCC1 + hydrogen chloride (Cl) = CC(=O)CCC(=C=O)C1CCC1 + chlorine (ClCl): reverse of the chlorination of a saturated carbon | 28.2
- CCCCC(=C=O)CCC(C)=O = CC(=O)CCC(=C=O)C1CCC1 + hydrogen ([H][H]): reverse of the opening of the four-membered ring with hydrogen | 34.0
- CN=C(C)CCC(=C=O)C1CCC1 + water (O) = CC(=O)CCC(=C=O)C1CCC1 + methylamine (CN): reverse of the imine formation with methylamine | 0.6
- CC(O)CCC(=C=O)C1CCC1 = CC(=O)CCC(=C=O)C1CCC1 + hydrogen ([H][H]): reverse of the hydrogenation of the C=O bond | 13.5
- CC(O)(C#N)CCC(=C=O)C1CCC1 = CC(=O)CCC(=C=O)C1CCC1 + hydrogen cyanide (C#N): reverse of the addition of hydrogen cyanide to the carbonyl group | 10.1
- O=C=C(CCC(=O)CCl)C1CCC1 + hydrogen chloride (Cl) = CC(=O)CCC(=C=O)C1CCC1 + chlorine (ClCl): reverse of the chlorination of a saturated carbon | 25.0
- CC(=O)CCC=C=O + methylcyclobutane (CC1CCC1) = CC(=O)CCC(=C=O)C1CCC1 + methane (C): reverse of the exchange of groups with methane | -3.3
- COC(C)(O)CCC(=C=O)C1CCC1 = CC(=O)CCC(=C=O)C1CCC1 + methanol (CO): reverse of the addition of methanol to the carbonyl group | 8.5
- Fc1ccc(C2(Cl)CN2F)cc1 + hydrogen chloride (Cl) = Fc1ccc(C2CN2F)cc1 + chlorine (ClCl): reverse of the chlorination of a saturated carbon | 26.3
- O=[N+]([O-])c1cc(C2CN2F)ccc1F + water (O) = Fc1ccc(C2CN2F)cc1 + nitric acid (O[N+](=O)[O-]): reverse of the nitration of the aromatic ring with nitric acid | 22.9
- Fc1ccc(C2CN2F)c(Cl)c1 + hydrogen chloride (Cl) = Fc1ccc(C2CN2F)cc1 + chlorine (ClCl): reverse of the chlorination of the aromatic ring | 29.3
- Fc1ccc(C2C(Cl)N2F)cc1 + hydrogen chloride (Cl) = Fc1ccc(C2CN2F)cc1 + chlorine (ClCl): reverse of the chlorination of a saturated carbon | 25.3
- Fc1ccc(C2CN2F)cc1Cl + hydrogen chloride (Cl) = Fc1ccc(C2CN2F)cc1 + chlorine (ClCl): reverse of the chlorination of the aromatic ring | 26.5
- O=[N+]([O-])c1cc(F)ccc1C1CN1F + water (O) = Fc1ccc(C2CN2F)cc1 + nitric acid (O[N+](=O)[O-]): reverse of the nitration of the aromatic ring with nitric acid | 27.2
- CC(=O)CC1CCC(Cl)CC1C=O = CC(=O)CC1CCC=CC1C=O + hydrogen chloride (Cl): reverse of the addition of hydrogen chloride to the C=C bond | 15.9
- CC(=O)CC1CCC=CC1C(=O)O + water (O) = CC(=O)CC1CCC=CC1C=O + hydrogen peroxide (OO): reverse of the oxidation of the C(=O)-H group with hydrogen peroxide | 88.2
- CC(=O)CC1CCC=CC1C=NO + water (O) = CC(=O)CC1CCC=CC1C=O + hydroxylamine (NO): reverse of the oxime formation | 13.1
- CC(CC1CCC=CC1C=O)=NO + water (O) = CC(=O)CC1CCC=CC1C=O + hydroxylamine (NO): reverse of the oxime formation | 10.6
- CC(=O)CC1(Cl)CCC=CC1C=O + hydrogen chloride (Cl) = CC(=O)CC1CCC=CC1C=O + chlorine (ClCl): reverse of the chlorination of a saturated carbon | 30.9
- CC(O)CC1CCC=CC1C=O = CC(=O)CC1CCC=CC1C=O + hydrogen ([H][H]): reverse of the hydrogenation of the C=O bond | 13.6
- acetaldehyde (CC=O) + CCC1CCC=CC1C=O = CC(=O)CC1CCC=CC1C=O + methane (C): reverse of the exchange of groups with methane | -10.7
- CC(=O)CC1CCC=CC1CO = CC(=O)CC1CCC=CC1C=O + hydrogen ([H][H]): reverse of the hydrogenation of the C=O bond | 16.8
- CS(=O)(=O)c1n[nH]c([N+](=O)[O-])n1 + water (O) = CS(=O)(=O)c1nc[nH]n1 + nitric acid (O[N+](=O)[O-]): reverse of the nitration of the aromatic ring with nitric acid | 19.7
- O=S(=O)(CCl)c1nc[nH]n1 + hydrogen chloride (Cl) = CS(=O)(=O)c1nc[nH]n1 + chlorine (ClCl): reverse of the chlorination of a saturated carbon | 23.2
- CS(=O)(=O)c1n[nH]c(Cl)n1 + hydrogen chloride (Cl) = CS(=O)(=O)c1nc[nH]n1 + chlorine (ClCl): reverse of the chlorination of the aromatic ring | 25.5
- O=CCC(Cl)C(O)S = O=CC=CC(O)S + hydrogen chloride (Cl): reverse of the addition of hydrogen chloride to the C=C bond | 12.9
- O=CC=CC(=O)S + hydrogen ([H][H]) = O=CC=CC(O)S: reverse of the loss of hydrogen from the alcohol | -10.8
- O=CC(Cl)CC(O)S = O=CC=CC(O)S + hydrogen chloride (Cl): reverse of the addition of hydrogen chloride to the C=C bond | 10.6
- O=CC1CC=CCC1C(O)S = O=CC=CC(O)S + 1,3-butadiene (C=CC=C): reverse of the Diels-Alder reaction with 1,3-butadiene | 38.2
- O=CC(O)CC(O)S = O=CC=CC(O)S + water (O): reverse of the addition of water to the C=C bond | 10.1
- O=CCC(O)C(O)S = O=CC=CC(O)S + water (O): reverse of the addition of water to the C=C bond | 11.3
- N#CC(O)C=CC(O)S = O=CC=CC(O)S + hydrogen cyanide (C#N): reverse of the addition of hydrogen cyanide to the carbonyl group | 8.6
- CN=CC=CC(O)S + water (O) = O=CC=CC(O)S + methylamine (CN): reverse of the imine formation with methylamine | 5.8
- CS(=O)COC(=O)CS(C)(=O)=O + water (O) = CSCOC(=O)CS(C)(=O)=O + hydrogen peroxide (OO): reverse of the oxidation of the sulfur atom with hydrogen peroxide | 49.7
- CS(=O)(=O)CC(=O)O + CSCO = CSCOC(=O)CS(C)(=O)=O + water (O): reverse of the hydrolysis of the C(=O)-O bond | -4.3
- CSCOC(=O)C(Cl)S(C)(=O)=O + hydrogen chloride (Cl) = CSCOC(=O)CS(C)(=O)=O + chlorine (ClCl): reverse of the chlorination of a saturated carbon | 22.1
- CSC(Cl)OC(=O)CS(C)(=O)=O + hydrogen chloride (Cl) = CSCOC(=O)CS(C)(=O)=O + chlorine (ClCl): reverse of the chlorination of a saturated carbon | 25.5
- CCS(C)(=O)=O + CSCOC=O = CSCOC(=O)CS(C)(=O)=O + methane (C): reverse of the exchange of groups with methane | -8.3
- dimethyl sulfone (CS(C)(=O)=O) + CSCOC(C)=O = CSCOC(=O)CS(C)(=O)=O + methane (C): reverse of the exchange of groups with methane | -1.0
- NC1CN(CO)C(Cl)CO1 + hydrogen chloride (Cl) = NC1CN(CO)CCO1 + chlorine (ClCl): reverse of the chlorination of a saturated carbon | 34.0
- NC1CN(CO)CC(Cl)O1 + hydrogen chloride (Cl) = NC1CN(CO)CCO1 + chlorine (ClCl): reverse of the chlorination of a saturated carbon | 32.7
- NC1CN(C=O)CCO1 + hydrogen ([H][H]) = NC1CN(CO)CCO1: reverse of the loss of hydrogen from the alcohol | -1.9
- CS(=O)(=O)C=NOC(=O)CCl + hydrogen chloride (Cl) = CC(=O)ON=CS(C)(=O)=O + chlorine (ClCl): reverse of the chlorination of a saturated carbon | 21.7
- ethane (CC) + CS(=O)(=O)C=NOC=O = CC(=O)ON=CS(C)(=O)=O + methane (C): reverse of the exchange of groups with methane | -10.3
- CC(=O)ONCS(C)(=O)=O = CC(=O)ON=CS(C)(=O)=O + hydrogen ([H][H]): reverse of the hydrogenation of the C=N bond | 27.1
- CC(=O)ON=CS(=O)(=O)CCl + hydrogen chloride (Cl) = CC(=O)ON=CS(C)(=O)=O + chlorine (ClCl): reverse of the chlorination of a saturated carbon | 21.0
- OC(Cl)N1C=CC=CC1 + hydrogen chloride (Cl) = OCN1C=CC=CC1 + chlorine (ClCl): reverse of the chlorination of a saturated carbon | 34.1
- OCN1C=CCCC1 = OCN1C=CC=CC1 + hydrogen ([H][H]): reverse of the hydrogenation of the C=C bond | 26.5
- OCN1CC2C=CC1CC2 = OCN1C=CC=CC1 + ethylene (C=C): reverse of the Diels-Alder reaction with ethylene | 27.3
- OCN1CC=CC(Cl)C1 = OCN1C=CC=CC1 + hydrogen chloride (Cl): reverse of the addition of hydrogen chloride to the C=C bond | 8.1
- O=CN1C=CC=CC1 + hydrogen ([H][H]) = OCN1C=CC=CC1: reverse of the loss of hydrogen from the alcohol | -2.4
- OCN1CC=CC(Br)C1Br = OCN1C=CC=CC1 + bromine (BrBr): reverse of the addition of bromine to the C=C bond | 29.5
- OCN1CC=CC(Br)C1 = OCN1C=CC=CC1 + hydrogen bromide (Br): reverse of the addition of hydrogen bromide to the C=C bond | 10.3
- OCN1C=CCC(O)C1 = OCN1C=CC=CC1 + water (O): reverse of the addition of water to the C=C bond | 9.8
- CC(=O)c1cc(F)nc(C(N)=O)c1Cl + hydrogen chloride (Cl) = CC(=O)c1cc(F)nc(C(N)=O)c1 + chlorine (ClCl): reverse of the chlorination of the aromatic ring | 17.4
- CC(=O)c1cc(F)nc(C(=O)O)c1 + ammonia (N) = CC(=O)c1cc(F)nc(C(N)=O)c1 + water (O): reverse of the hydrolysis of the C(=O)-N bond | -4.8
- CC(O)(C#N)c1cc(F)nc(C(N)=O)c1 = CC(=O)c1cc(F)nc(C(N)=O)c1 + hydrogen cyanide (C#N): reverse of the addition of hydrogen cyanide to the carbonyl group | 8.0
- CC(O)c1cc(F)nc(C(N)=O)c1 = CC(=O)c1cc(F)nc(C(N)=O)c1 + hydrogen ([H][H]): reverse of the hydrogenation of the C=O bond | 14.5
- CC(=O)c1cc(C(N)=O)nc(F)c1Cl + hydrogen chloride (Cl) = CC(=O)c1cc(F)nc(C(N)=O)c1 + chlorine (ClCl): reverse of the chlorination of the aromatic ring | 21.2
- COC(C)(O)c1cc(F)nc(C(N)=O)c1 = CC(=O)c1cc(F)nc(C(N)=O)c1 + methanol (CO): reverse of the addition of methanol to the carbonyl group | 9.3
- CC(=O)c1cc(F)nc(C(N)=O)c1[N+](=O)[O-] + water (O) = CC(=O)c1cc(F)nc(C(N)=O)c1 + nitric acid (O[N+](=O)[O-]): reverse of the nitration of the aromatic ring with nitric acid | 15.9